Electron affinities of radicals (computed, isolated molecules, 298.15 K, from a machine-learned potential, ±2 kJ/mol):

radical,anion,electron affinity (kJ/mol)
CC(C)(C)C(C)(C)[CH]C(N)=O,CC(C)(C)C(C)(C)[CH-]C(N)=O,159.3
CS(=O)(=O)CC(N)[CH]C(=O)O,CS(=O)(=O)CC(N)[CH-]C(=O)O,245.8
CC(=O)OC(C[O])CC[N+](=O)[O-],CC(=O)OC(C[O-])CC[N+](=O)[O-],247.4
[CH2]C(=O)OC(CO)CC[N+](=O)[O-],[CH2-]C(=O)OC(CO)CC[N+](=O)[O-],253.4
CS(=O)(=O)[CH]C(N)CC(=O)O,CS(=O)(=O)[CH-]C(N)CC(=O)O,270.2
[CH2]S(=O)(=O)CC(N)CC(=O)O,[CH2-]S(=O)(=O)CC(N)CC(=O)O,275.0
CC(C)(C)C(C)(C)CC([NH])=O,CC(C)(C)C(C)(C)CC([NH-])=O,283.1
CS(=O)(=O)CC(N)CC([O])=O,CS(=O)(=O)CC(N)CC(=O)[O-],393.2